# Conformers (calculated, isolated molecules, atoms numbered as in the SMILES, hydrogens last, ±0.4 kJ/mol)

## C=CCC[C@H](CCl)C(C)C

conformer: shape, ΔE (kJ/mol)
1: C1-C2-C3-C4 118°; C2-C3-C4-C5 -173°; C3-C4-C5-C6 -49°; C4-C5-C6-Cl7 -63°; C4-C5-C8-C9 -60°, 0.00
2: C1-C2-C3-C4 -123°; C2-C3-C4-C5 58°; C3-C4-C5-C6 -178°; C4-C5-C6-Cl7 67°; C4-C5-C8-C9 -172°, 1.14
3: C1-C2-C3-C4 -3°; C2-C3-C4-C5 -171°; C3-C4-C5-C6 -50°; C4-C5-C6-Cl7 -63°; C4-C5-C8-C9 177°, 1.63
4: C1-C2-C3-C4 124°; C2-C3-C4-C5 -59°; C3-C4-C5-C6 -56°; C4-C5-C6-Cl7 -51°; C4-C5-C8-C9 64°, 3.75
5: C1-C2-C3-C4 2°; C2-C3-C4-C5 173°; C3-C4-C5-C6 -178°; C4-C5-C6-Cl7 65°; C4-C5-C8-C9 61°, 4.67

## C=C[C@H]1CC(=O)N(S)C1

1: C1-C2-C3-C4 123°; C5-N7-S8-H16 78°, 0.00
2: C1-C2-C3-C4 6°; C5-N7-S8-H16 79°, 2.95
3: C1-C2-C3-C4 123°; C5-N7-S8-H16 -10°, 7.87
4: C1-C2-C3-C4 -10°; C5-N7-S8-H16 -5°, 10.48

## COC(=O)CSCOC(F)(F)F

1: C1-O2-C3-O4 -1°; O2-C3-C5-S6 155°; C3-C5-S6-C7 72°; C5-S6-C7-O8 69°; S6-C7-O8-C9 -154°, 0.00
2: C1-O2-C3-O4 1°; O2-C3-C5-S6 -134°; C3-C5-S6-C7 -74°; C5-S6-C7-O8 -68°; S6-C7-O8-C9 158°, 0.20
3: C1-O2-C3-O4 1°; O2-C3-C5-S6 77°; C3-C5-S6-C7 -82°; C5-S6-C7-O8 -69°; S6-C7-O8-C9 164°, 0.95
4: C1-O2-C3-O4 -5°; O2-C3-C5-S6 -75°; C3-C5-S6-C7 -52°; C5-S6-C7-O8 82°; S6-C7-O8-C9 -177°, 2.31

## FC(F)(F)OBCBr

1: F1-C2-O5-B6 -60°; C2-O5-B6-C7 -176°; O5-B6-C7-Br8 99°, 0.00
2: F1-C2-O5-B6 60°; C2-O5-B6-C7 -5°; O5-B6-C7-Br8 -101°, 5.52
3: F1-C2-O5-B6 60°; C2-O5-B6-C7 179°; O5-B6-C7-Br8 1°, 6.59